# Computed conformers (gas phase, atoms numbered as in the SMILES, hydrogens last, from a machine-learned potential, ±0.4 kJ/mol)

## CS(=O)(=O)[C@H]1CCC=C1C1CC1

conformer,shape,energy above the lowest (kJ/mol)
1,C1-S2-C5-C6 -57°; C8-C9-C10-C11 -87°,0.0
2,C1-S2-C5-C6 -65°; C8-C9-C10-C11 -17°,2.7
3,C1-S2-C5-C6 57°; C8-C9-C10-C11 88°,5.5
4,C1-S2-C5-C6 58°; C8-C9-C10-C11 -20°,7.3
5,C1-S2-C5-C6 169°; C8-C9-C10-C11 -46°,9.0

## O=S(=O)(c1ccccc1)[C@H]1CNc2cc3nccnc3cc21

conformer,shape,energy above the lowest (kJ/mol)
1,O1-S2-C4-C5 -152°; O1-S2-C10-C11 -177°,0.0
2,O1-S2-C4-C5 162°; O1-S2-C10-C11 53°,4.1
3,O1-S2-C4-C5 -149°; O1-S2-C10-C11 72°,7.2
4,O1-S2-C4-C5 164°; O1-S2-C10-C11 -59°,7.2

## C[Si](C)(C)CC(=O)c1ccc(N)cc1

conformer,shape,energy above the lowest (kJ/mol)
1,C1-Si2-C5-C6 174°; Si2-C5-C6-O7 -85°; C5-C6-C8-C9 -178°; C10-C11-N12-H28 -158°,0.0
2,C1-Si2-C5-C6 180°; Si2-C5-C6-O7 84°; C5-C6-C8-C9 -3°; C10-C11-N12-H28 25°,0.0
3,C1-Si2-C5-C6 176°; Si2-C5-C6-O7 83°; C5-C6-C8-C9 175°; C10-C11-N12-H28 158°,0.0
4,C1-Si2-C5-C6 169°; Si2-C5-C6-O7 -87°; C5-C6-C8-C9 -176°; C10-C11-N12-H28 -159°,0.1

## CC(C)COC(=O)c1cccc(C(N)=O)c1

conformer,shape,energy above the lowest (kJ/mol)
1,C1-C2-C4-O5 -179°; C2-C4-O5-C6 84°; C4-O5-C6-O7 1°; O5-C6-C8-C9 4°; C11-C12-C13-N14 166°,0.0
2,C1-C2-C4-O5 -57°; C2-C4-O5-C6 -82°; C4-O5-C6-O7 -1°; O5-C6-C8-C9 -179°; C11-C12-C13-N14 -162°,1.1
3,C1-C2-C4-O5 63°; C2-C4-O5-C6 179°; C4-O5-C6-O7 0°; O5-C6-C8-C9 -1°; C11-C12-C13-N14 165°,1.2
4,C1-C2-C4-O5 -62°; C2-C4-O5-C6 106°; C4-O5-C6-O7 2°; O5-C6-C8-C9 4°; C11-C12-C13-N14 166°,2.0
5,C1-C2-C4-O5 62°; C2-C4-O5-C6 -180°; C4-O5-C6-O7 0°; O5-C6-C8-C9 -179°; C11-C12-C13-N14 162°,2.3

## C[Si](C)(C)CC(=O)S

conformer,shape,energy above the lowest (kJ/mol)
1,C1-Si2-C5-C6 56°; Si2-C5-C6-O7 76°; C5-C6-S8-H20 175°,0.0
2,C1-Si2-C5-C6 60°; Si2-C5-C6-O7 -84°; C5-C6-S8-H20 1°,5.7
3,C1-Si2-C5-C6 61°; Si2-C5-C6-O7 -1°; C5-C6-S8-H20 0°,13.2

## ClCc1cc([C@H]2CO2)n[nH]1

conformer,shape,energy above the lowest (kJ/mol)
1,Cl1-C2-C3-C4 139°; C4-C5-C6-C7 -44°,0.0
2,Cl1-C2-C3-C4 116°; C4-C5-C6-C7 -41°,0.2
3,Cl1-C2-C3-C4 -137°; C4-C5-C6-C7 -44°,0.2